Distorted molecules: computed positions (Å) and forces (eV/Å, ±0.009); atoms in the order of the SMILES, hydrogens last

CC(C)(C)[C@@H]1C(=O)N[C@H]1OC(F)(F)F:

Energy above the relaxed shape: 0.621 eV

atom x y z Fx Fy Fz
C1 -1.153 -0.740 -1.598 -0.008 0.668 0.259
C2 -0.202 0.426 -1.224 -0.139 -0.157 -0.802
C3 1.230 0.081 -1.678 0.193 -0.661 1.440
C4 -0.666 1.727 -1.936 3.312 -1.215 -1.735
C5 -0.289 0.649 0.276 1.650 0.960 -0.190
C6 0.837 1.563 0.910 -0.472 -0.577 -0.654
O7 1.292 2.643 0.695 0.150 0.342 0.110
N8 1.196 0.531 1.748 -0.292 0.393 0.116
C9 0.245 -0.380 1.231 0.346 -2.737 0.212
O10 -0.779 -0.861 2.190 -0.882 4.460 -3.004
C11 -0.476 -1.811 2.924 1.180 -4.998 2.098
F12 -0.336 -3.007 2.241 0.115 0.511 -0.083
F13 -1.404 -2.066 3.824 -0.491 0.406 0.365
F14 0.688 -1.680 3.577 0.466 0.361 0.164
H15 -0.852 -1.662 -1.099 -0.113 0.000 -0.011
H16 -2.193 -0.488 -1.324 0.440 -0.196 -0.044
H17 -1.119 -0.897 -2.671 -0.006 -0.090 -0.146
H18 1.597 -0.855 -1.164 -0.352 0.814 -0.625
H19 1.263 -0.074 -2.736 -0.066 -0.209 -0.621
H20 1.953 0.867 -1.443 -0.203 0.056 0.049
H21 0.021 2.540 -1.690 -0.248 0.039 0.212
H22 -1.627 1.946 -1.669 -2.531 0.762 0.543
H23 -0.567 1.610 -3.068 -0.389 -0.044 1.432
H24 -1.228 1.008 0.571 -1.539 0.331 0.362
H25 1.941 0.424 2.406 0.243 -0.113 0.257
H26 0.676 -1.322 0.801 -0.366 0.897 0.297

Bond to hydrogen, length, relaxed length, force on H away from its neighbour:
C1–H15 1.091 1.092 -0.036
C1–H16 1.105 1.091 -0.470
C1–H17 1.085 1.090 0.157
C3–H18 1.129 1.092 -1.074
C3–H19 1.070 1.090 0.642
C3–H20 1.094 1.091 -0.083
C4–H21 1.092 1.090 -0.079
C4–H22 1.021 1.091 2.687
C4–H23 1.142 1.091 -1.448
C5–H24 1.048 1.090 1.595
N8–H25 1.000 1.006 0.362
C9–H26 1.122 1.088 -1.008

N/C=C\C=C\[SiH3]:

Energy above the relaxed shape: 0.121 eV

atom x y z Fx Fy Fz
N1 -1.985 2.002 -0.422 1.083 -2.118 -0.149
C2 -1.512 1.612 0.820 -0.260 0.959 0.622
C3 -0.582 0.680 1.100 0.189 -0.425 0.944
C4 0.122 -0.127 0.120 -0.588 0.396 0.099
C5 0.994 -1.104 0.439 0.123 -0.065 -1.571
Si6 1.821 -2.098 -0.907 0.177 0.413 0.021
H7 -2.331 2.906 -0.483 -0.534 1.554 -0.156
H8 -1.397 1.717 -1.199 -0.408 0.304 0.190
H9 -1.958 2.192 1.646 0.205 -0.537 -0.455
H10 -0.377 0.476 2.177 -0.161 0.235 -1.026
H11 -0.141 0.090 -0.928 0.371 -0.341 0.378
H12 1.218 -1.286 1.463 0.062 -0.081 0.773
H13 1.356 -1.602 -2.244 0.131 -0.076 0.383
H14 3.313 -1.980 -0.816 -0.359 -0.026 -0.073
H15 1.490 -3.524 -0.805 -0.032 -0.192 0.020

Bond to hydrogen, length, relaxed length, force on H away from its neighbour:
N1–H7 0.970 1.004 1.649
N1–H8 1.015 1.005 -0.467
C2–H9 1.103 1.082 -0.706
C3–H10 1.115 1.081 -1.063
C4–H11 1.102 1.087 -0.515
C5–H12 1.064 1.087 0.771
Si6–H13 1.500 1.478 -0.407
Si6–H14 1.499 1.478 -0.364
Si6–H15 1.467 1.478 0.195

CC(=O)O/C=C/[C@@H](O)C(C)(C)C:

Energy above the relaxed shape: 1.179 eV

atom x y z Fx Fy Fz
C1 0.141 -4.989 -0.635 0.569 -0.121 -0.375
C2 -0.462 -3.809 0.058 14.805 -0.723 -9.391
O3 -1.359 -3.805 0.617 -16.526 -0.012 10.268
O4 0.318 -2.707 -0.128 1.077 1.099 -0.377
C5 -0.114 -1.529 0.450 0.134 -0.306 -0.168
C6 0.598 -0.418 0.301 -0.032 0.062 0.046
C7 0.171 0.872 0.923 0.015 0.010 -0.017
O8 1.166 1.319 1.846 -0.011 0.032 0.003
C9 -0.070 2.011 -0.081 0.020 0.001 0.014
C10 1.196 2.323 -0.876 -0.002 0.000 0.013
C11 -1.190 1.599 -1.032 -0.015 0.016 0.014
C12 -0.501 3.255 0.695 -0.012 -0.012 -0.013
H13 1.139 -5.173 -0.242 -0.007 -0.037 -0.045
H14 -0.489 -5.857 -0.481 -0.023 -0.002 0.010
H15 0.240 -4.777 -1.698 0.025 -0.053 0.002
H16 -1.044 -1.601 0.995 -0.011 0.062 0.027
H17 1.528 -0.442 -0.255 -0.017 -0.007 0.003
H18 -0.775 0.706 1.454 -0.003 0.002 0.003
H19 1.372 0.583 2.426 0.004 -0.016 -0.002
H20 1.016 3.176 -1.532 0.004 0.002 0.001
H21 2.022 2.569 -0.210 -0.006 -0.003 -0.009
H22 1.494 1.483 -1.505 -0.002 0.003 0.003
H23 -0.908 0.737 -1.635 0.008 -0.015 -0.002
H24 -2.098 1.345 -0.482 0.001 -0.001 -0.004
H25 -1.425 2.423 -1.706 -0.002 0.008 -0.008
H26 -1.397 3.052 1.284 0.001 0.002 0.001
H27 0.284 3.586 1.371 0.005 0.001 0.005
H28 -0.729 4.065 0.002 0.000 0.006 -0.003

Bond to hydrogen, length, relaxed length, force on H away from its neighbour:
C1–H13 1.088 1.088 -0.016
C1–H14 1.084 1.084 0.016
C1–H15 1.088 1.088 -0.010
C5–H16 1.080 1.080 0.019
C6–H17 1.084 1.084 -0.016
C7–H18 1.097 1.097 0.004
O8–H19 0.959 0.959 0.012
C10–H20 1.091 1.091 0.000
C10–H21 1.089 1.089 -0.011
C10–H22 1.091 1.091 -0.005
C11–H23 1.089 1.089 0.015
C11–H24 1.092 1.092 -0.003
C11–H25 1.090 1.090 0.011
C12–H26 1.091 1.091 -0.001
C12–H27 1.088 1.088 0.007
C12–H28 1.090 1.090 0.006